**Isomers (calculated, gas phase, 298.15 K)**

C8H10N2O (±0.2 kcal/mol)

isomer: relative enthalpy (kcal/mol)
CC#CC[C@@](N)(C#N)[C@H]1CO1: 0.0
CC#CC[C@@](N)(C#N)[C@@H]1CO1: 0.0

C6H9BN2O5S (±0.7 kcal/mol)

COc1cc(S(N)(=O)=O)cc(B(O)O)n1: 0.0
NS(=O)(=O)c1cc(B(O)O)ccc1NO: 28.3

C10H14O2 (±0.2 kcal/mol)

Cc1ccc([C@@H](O)[C@@H](C)O)cc1: 0.0
Cc1ccc([C@@H](O)[C@H](C)O)cc1: 1.1

C8H12O3 (±0.2 kcal/mol)

CO[C@@H]1C[C@@H]2OC[C@@]21C(C)=O: 0.0
CO[C@@H]1C[C@H]2OC[C@@]12C(C)=O: 0.9
CO[C@@H]1C[C@@H]2OC[C@]21C(C)=O: 57.3

C11H21F (±0.2 kcal/mol)

CC(C)(C)[C@H]1CC[C@H](CF)CC1: 0.0
CC(C)(C)[C@H]1CC[C@@H](CF)CC1: 1.4

C21H30N2 (±0.3 kcal/mol)

C[C@@H](CC#Cc1ccccc1)[C@@H]1CCCC[C@H]2CNCC[C@]21N: 0.0
C[C@@H](CC#Cc1ccccc1)[C@@H]1CCCC[C@@H]2CNCC[C@]21N: 2.8
C[C@@H](CC#Cc1ccccc1)[C@@H]1CCCC[C@@H]2CNCC[C@@]21N: 3.3
C[C@@H](CC#Cc1ccccc1)[C@@H]1CCCC[C@H]2CNCC[C@@]21N: 5.9